# Bonds broken and formed, calculated (gas phase, 298.15 K, bond dissociation enthalpies in kJ/mol, ±3 kJ/mol)

CC(=O)OC(O)(C#N)Cc1ccc(Cl)cc1 + methane (C) → CC(=O)OC(C)(O)C#N + Cc1ccc(Cl)cc1; broken C-C in CC(=O)OC(O)(C#N)Cc1ccc(Cl)cc1 304, C-H in methane (C) 438; formed C-C in CC(=O)OC(C)(O)C#N 360, C-H in Cc1ccc(Cl)cc1 374; ΔH 742 - 734 = 8 kJ/mol